Distorted molecules, calculated forces (eV/Å, ±0.009) and positions (Å). Atoms in the order of the SMILES, hydrogens last

CC(=O)C/C=C\C=N\c1ccncc1

Energy above the relaxed shape: 0.296 eV

atom Fx Fy Fz x y z
C1 0.043 -0.007 -0.004 -2.896 -1.327 -2.544
C2 0.024 -0.011 0.007 -2.168 -1.235 -1.232
O3 -0.034 0.012 -0.003 -1.117 -1.802 -1.029
C4 0.014 -0.010 -0.003 -2.800 -0.353 -0.162
C5 0.007 0.022 -0.003 -2.475 1.093 -0.444
C6 -0.025 -0.032 0.010 -1.278 1.662 -0.227
C7 -0.042 0.028 -0.019 -0.136 0.955 0.328
N8 -0.118 -0.167 -0.104 1.009 1.527 0.384
C9 0.605 1.500 0.834 2.084 0.758 0.869
C10 0.696 -6.888 -1.695 3.025 1.456 1.702
C11 -0.809 1.471 -0.051 4.097 0.616 2.151
N12 -0.236 0.310 -0.061 4.289 -0.673 1.853
C13 -0.031 0.009 -0.019 3.382 -1.242 1.053
C14 0.187 0.137 0.161 2.273 -0.583 0.538
H15 -0.002 0.010 -0.005 -3.146 -0.329 -2.903
H16 -0.020 -0.011 0.005 -3.833 -1.864 -2.398
H17 -0.010 0.008 0.005 -2.285 -1.848 -3.275
H18 -0.004 0.005 -0.002 -2.409 -0.670 0.803
H19 -0.009 -0.002 0.003 -3.880 -0.491 -0.163
H20 0.005 -0.003 0.001 -3.256 1.695 -0.891
H21 0.002 0.013 -0.004 -1.113 2.698 -0.487
H22 0.009 0.006 -0.005 -0.280 -0.068 0.676
H23 -0.358 3.673 0.902 2.930 2.417 1.938
H24 0.117 -0.104 0.043 4.839 1.069 2.795
H25 0.002 -0.017 -0.005 3.553 -2.282 0.807
H26 -0.010 0.049 0.011 1.586 -1.099 -0.121

Bond to hydrogen, length, relaxed length, force on H away from its neighbour:
C1–H15 1.090 1.090 0.011
C1–H16 1.090 1.090 0.023
C1–H17 1.086 1.086 -0.013
C4–H18 1.088 1.088 -0.005
C4–H19 1.089 1.089 0.009
C5–H20 1.083 1.083 -0.006
C6–H21 1.081 1.081 0.014
C7–H22 1.090 1.090 -0.008
C10–H23 0.994 1.081 3.799
C11–H24 1.082 1.082 0.062
C13–H25 1.082 1.082 0.018
C14–H26 1.083 1.083 -0.024

O[C@H]1O[C@@H]1c1ccco1

Energy above the relaxed shape: 11.176 eV

atom Fx Fy Fz x y z
O1 -11.749 1.180 7.264 -2.188 0.462 2.242
C2 10.979 3.027 -1.383 -1.144 0.089 1.776
O3 1.705 -3.182 7.639 -0.507 -1.163 1.628
C4 1.740 4.956 -1.000 -0.902 -0.617 0.536
C5 4.428 -0.974 -10.753 0.095 -0.216 -0.347
C6 -2.447 1.816 5.078 0.368 -0.696 -1.850
C7 -5.615 -1.838 5.681 1.517 0.155 -2.241
C8 -24.366 -23.966 -11.037 1.953 0.877 -1.239
O9 -1.313 1.633 5.544 1.131 0.594 -0.226
H10 2.734 -0.341 -4.807 -2.573 0.450 3.354
H11 -1.462 -3.199 -1.011 -0.286 1.070 2.032
H12 -5.368 -3.037 -3.585 -1.599 -1.144 0.164
H13 2.271 1.215 -0.081 -0.485 -1.352 -2.279
H14 4.112 -1.420 -9.575 1.808 -0.068 -3.069
H15 24.346 24.131 12.026 2.426 1.367 -0.955

Bond to hydrogen, length, relaxed length, force on H away from its neighbour:
O1–H10 1.177 0.960 -5.433
C2–H11 1.328 1.085 -3.502
C4–H12 0.950 1.083 7.029
C6–H13 1.158 1.075 -2.330
C7–H14 0.906 1.075 10.426
C8–H15 0.738 1.074 36.259

O=C(/C=C/c1ccco1)OCC1CCC1

Energy above the relaxed shape: 0.603 eV

atom Fx Fy Fz x y z
O1 0.005 0.002 0.011 0.403 1.651 1.466
C2 -0.007 -0.007 -0.038 0.097 0.652 0.860
C3 0.009 0.013 0.028 0.101 -0.719 1.401
C4 -0.004 0.024 -0.012 0.460 -0.924 2.677
C5 -0.012 -0.030 0.000 0.501 -2.203 3.327
C6 0.008 0.015 0.031 0.822 -2.559 4.605
C7 0.015 0.007 0.009 0.675 -3.976 4.681
C8 -0.015 -0.038 -0.017 0.278 -4.374 3.447
O9 0.001 0.013 -0.012 0.165 -3.313 2.609
O10 -0.008 0.007 0.018 -0.301 0.654 -0.425
C11 0.090 -0.114 -0.068 -0.338 1.949 -1.047
C12 -0.046 -1.011 -0.462 -0.817 1.755 -2.456
C13 0.490 -0.705 0.017 -0.795 2.987 -3.388
C14 -0.146 -1.097 0.160 -0.348 2.051 -4.533
C15 1.875 9.731 1.789 0.087 0.909 -3.484
H16 -0.001 -0.006 -0.005 -0.192 -1.526 0.747
H17 -0.001 -0.003 -0.008 0.740 -0.070 3.280
H18 -0.001 -0.005 -0.009 1.122 -1.884 5.387
H19 -0.001 -0.002 -0.001 0.842 -4.610 5.532
H20 0.004 0.023 0.007 0.046 -5.333 3.023
H21 -0.013 0.019 -0.018 -0.998 2.601 -0.475
H22 0.009 -0.004 0.008 0.664 2.381 -1.026
H23 -0.098 0.140 0.100 -1.806 1.294 -2.453
H24 0.019 -0.085 -0.010 -1.717 3.550 -3.511
H25 -0.001 0.009 -0.001 0.005 3.671 -3.104
H26 -0.063 0.170 -0.105 -1.204 1.678 -5.093
H27 0.047 -0.086 0.042 0.398 2.424 -5.231
H28 -1.069 -6.068 -1.071 -0.065 -0.022 -3.645
H29 -1.086 -0.912 -0.386 1.153 1.184 -3.193

Bond to hydrogen, length, relaxed length, force on H away from its neighbour:
C3–H16 1.079 1.079 0.008
C4–H17 1.082 1.082 -0.007
C6–H18 1.076 1.076 -0.010
C7–H19 1.074 1.074 0.000
C8–H20 1.074 1.074 -0.024
C11–H21 1.090 1.090 0.010
C11–H22 1.091 1.091 0.007
C12–H23 1.091 1.091 0.030
C13–H24 1.087 1.087 -0.059
C13–H25 1.090 1.090 0.005
C14–H26 1.089 1.089 0.045
C14–H27 1.088 1.088 -0.024
C15–H28 0.957 1.086 6.253
C15–H29 1.139 1.090 -1.336

CS(=O)(=O)[C@H]1CCC=C[C@@H]1c1ccc(F)cc1

Energy above the relaxed shape: 0.692 eV

atom Fx Fy Fz x y z
C1 1.041 1.375 -1.240 0.257 -2.483 0.975
S2 -0.996 -1.214 3.805 -1.274 -1.872 0.303
O3 -0.039 -0.140 -0.676 -1.860 -2.967 -0.406
O4 0.918 -0.003 -1.842 -2.022 -1.368 1.470
C5 -0.157 1.116 -0.232 -0.892 -0.598 -0.816
C6 1.714 1.205 -0.685 -2.068 -0.471 -1.789
C7 -1.666 -1.426 -1.098 -1.633 0.495 -2.915
C8 1.200 2.576 1.049 -1.025 1.699 -2.398
C9 -0.884 -1.752 -1.511 -0.593 1.872 -1.122
C10 0.233 0.973 0.025 -0.651 0.740 -0.104
C11 -3.956 0.011 2.376 0.622 0.778 0.732
C12 2.698 -0.255 0.275 1.834 0.721 0.193
C13 1.504 -0.165 -0.555 2.967 0.682 1.012
C14 0.727 -0.104 -2.427 2.842 0.703 2.404
F15 0.467 0.021 0.405 3.926 0.633 3.159
C16 -2.125 0.351 0.208 1.615 0.780 2.950
C17 1.858 -0.237 -0.686 0.464 0.835 2.143
H18 -0.504 -0.593 0.813 0.032 -3.339 1.555
H19 -0.016 0.192 0.113 0.865 -2.833 0.133
H20 -0.458 -0.683 -0.234 0.794 -1.681 1.524
H21 0.123 -0.166 -0.129 0.009 -0.898 -1.345
H22 -0.596 -1.087 -0.296 -2.276 -1.413 -2.211
H23 -0.878 0.119 0.393 -2.892 -0.050 -1.266
H24 -0.317 0.280 0.336 -0.954 -0.033 -3.621
H25 1.032 -0.363 0.641 -2.550 0.772 -3.528
H26 -0.002 -0.634 0.432 -0.936 2.566 -3.083
H27 0.277 0.786 0.266 -0.160 2.785 -0.807
H28 0.265 -0.331 -0.148 -1.501 0.954 0.565
H29 0.294 0.055 -1.044 1.933 0.649 -0.854
H30 -0.995 0.092 0.640 3.977 0.609 0.538
H31 -0.174 -0.052 0.980 1.533 0.835 4.001
H32 -0.590 0.054 0.048 -0.491 0.848 2.614

Bond to hydrogen, length, relaxed length, force on H away from its neighbour:
C1–H18 1.058 1.089 1.032
C1–H19 1.096 1.087 -0.157
C1–H20 1.110 1.084 -0.830
C5–H21 1.087 1.094 0.211
C6–H22 1.053 1.088 1.209
C6–H23 1.063 1.091 0.921
C7–H24 1.113 1.094 -0.539
C7–H25 1.137 1.091 -1.266
C8–H26 1.109 1.082 -0.763
C9–H27 1.058 1.084 0.870
C10–H28 1.103 1.093 -0.358
C12–H29 1.054 1.083 1.061
C13–H30 1.118 1.079 -1.176
C16–H31 1.056 1.081 0.987
C17–H32 1.065 1.082 0.551